**Reaction enthalpies from bond strengths, calculated (gas phase, 298.15 K, bond dissociation enthalpies in kcal/mol, ±0.5 kcal/mol)**

OCCOCCCl + Cl -> ClCCl + COCCO
Broken: C-C in OCCOCCCl 85.2, Cl-H in Cl 103.0
Formed: C-Cl in ClCCl 78.8, C-H in COCCO 96.6
ΔH = 188.2 - 175.4 = 12.8 kcal/mol